Tautomers, computed (isolated molecules, 298.15 K, machine-learned potential, ±0.5 kcal/mol)

| tautomer A | tautomer B | ΔH (A to B) (kcal/mol) | ΔG (A to B) (kcal/mol) | B at equilibrium (%) |
| --- | --- | --- | --- | --- |
| CC(C)(C)c1cscc1C(=N)O | CC(C)(C)c1cscc1C(N)=O | -12.7 | -12.9 | >99 |
| CC(C)c1cscc1C(=N)O | CC(C)c1cscc1C(N)=O | -12.4 | -13.0 | >99 |
| CC(C)C1=CSCC1=S | CC(C)c1cscc1S | -7.9 | -8.2 | >99 |
| CCc1cscc1C(=N)O | CCc1cscc1C(N)=O | -12.1 | -12.7 | >99 |
| C=C(O)Nc1cscc1CC | CCc1cscc1NC(C)=O | -24.8 | -25.4 | >99 |
| CCc1cscc1N=C(C)O | CCc1cscc1NC(C)=O | -10.3 | -10.8 | >99 |
| C=C(O)Oc1cscc1CC | CCc1cscc1OC(C)=O | -24.5 | -24.9 | >99 |